Electron affinities of radicals, computed (isolated molecules, 298.15 K, ±0.02 eV)

radical: anion; electron affinity (eV)
CC(C)C1(Cl)C[N]CN1: CC(C)C1(Cl)C[N-]CN1; 1.115